**Conformers of CP(C)[C@H]1CC[C@H]1P(C)C (calculated, isolated molecules, atoms numbered as in the SMILES, hydrogens last, from a machine-learned potential, ±0.4 kJ/mol)**

conformer: shape | relative energy (kJ/mol)
1: C1-P2-C4-C5 75°; C6-C7-P8-C9 35° | 0.00
2: C1-P2-C4-C5 176°; C6-C7-P8-C9 -69° | 2.84
3: C1-P2-C4-C5 166°; C6-C7-P8-C9 165° | 10.15
4: C1-P2-C4-C5 -38°; C6-C7-P8-C9 25° | 12.69
5: C1-P2-C4-C5 -167°; C6-C7-P8-C9 -70° | 16.02